**Conformers, computed (gas phase, atoms numbered as in the SMILES, hydrogens last, ±0.4 kJ/mol)**

N#C[C@@H]1CN[C@@H]2[C@H](C1)[C@H](Br)CC[C@H]2Cl

| conformer | shape | relative energy (kJ/mol) |
| --- | --- | --- |
| 1 | C2 on C3 equatorial; C13 on C6 equatorial; C9 on C7 axial; N5 on C6 axial; C8 on C7 equatorial; Br10 on C9 axial; Cl14 on C13 axial | 0.00 |
| 2 | C2 on C3 equatorial; C13 on C6 equatorial; C9 on C7 axial; N5 on C6 axial; C8 on C7 equatorial; Br10 on C9 axial; Cl14 on C13 axial | 6.19 |
| 3 | differs in other angles | 13.61 |
| 4 | differs in other angles | 17.83 |
| 5 | differs in other angles | 23.64 |

N#C[C@@H]1CN[C@H]2[C@@H](C1)[C@H](Br)CC[C@@H]2Cl

| conformer | shape | relative energy (kJ/mol) |
| --- | --- | --- |
| 1 | C2 on C3 axial; C13 on C6 equatorial; C9 on C7 axial; N5 on C6 axial; C8 on C7 equatorial; Br10 on C9 equatorial; Cl14 on C13 axial | 0.00 |
| 2 | differs in other angles | 24.28 |
| 3 | differs in other angles | 26.25 |
| 4 | differs in other angles | 32.46 |

N#C[C@@H]1CN[C@H]2[C@H](C1)[C@@H](Br)CC[C@H]2Cl

| conformer | shape | relative energy (kJ/mol) |
| --- | --- | --- |
| 1 | differs in other angles | 0.00 |
| 2 | differs in other angles | 1.65 |
| 3 | differs in other angles | 2.36 |
| 4 | differs in other angles | 13.82 |
| 5 | differs in other angles | 24.42 |